# Enthalpies of homolysis of Fc1nccs1, calculated (gas phase, 298.15 K, ±0.4 kcal/mol)

bond,radicals formed,enthalpy of homolysis (kcal/mol)
C-F,[F] + [c]1nccs1,123.0
C-H,Fc1nc[c]s1 + [H],118.8
C-H,Fc1n[c]cs1 + [H],115.1